**Computed electron affinities of radicals (gas phase, 298.15 K, ±0.5 kcal/mol)**

radical,anion,electron affinity (kcal/mol)
[NH]c1ccc(CP)cc1,[NH-]c1ccc(CP)cc1,38.5
C=CC([SiH3])[N]C=CCl,C=CC([SiH3])[N-]C=CCl,40.0
NC(=O)[C]1CC(=O)N(C=O)C1,NC(=O)[C-]1CC(=O)N(C=O)C1,48.3
C#C[CH]S(=O)(=O)NCN,C#C[CH-]S(=O)(=O)NCN,57.7
NC(=O)C1[CH]C(=O)N(C=O)C1,NC(=O)C1[CH-]C(=O)N(C=O)C1,63.9
C#CCS(=O)(=O)[N]CN,C#CCS(=O)(=O)[N-]CN,75.9
[NH]C(=O)C1CC(=O)N(C=O)C1,[NH-]C(=O)C1CC(=O)N(C=O)C1,82.7
[C]#CCS(=O)(=O)NCN,[C-]#CCS(=O)(=O)NCN,91.4